Acidities, computed (gas phase, 298.15 K, ±1.9 kJ/mol)

**ON=C(Cl)CC(F)F**

ion formed         atom  deprotonation enthalpy (kJ/mol)
[O-]N=C(Cl)CC(F)F  O     1449

**CC(CC=O)C(=O)O**

ion formed          atom  deprotonation enthalpy (kJ/mol)
CC(CC=O)C(=O)[O-]   O     1415
CC([CH-]C=O)C(=O)O  C     1415
C[C-](CC=O)C(=O)O   C     1503